Computed forces (meV/Å, ±9) and positions (Å), a distorted molecule. Atoms in the order of the SMILES, hydrogens last

C=C(CO/C=C/CC#N)[C@@H]1CO1

Energy above the relaxed shape: 521 meV

23
forces, positions
C 83 -1841 299 1.655 -1.800 -0.141
C 133 3014 649 1.538 -0.557 -0.480
C 719 -577 -397 1.914 0.596 0.484
O -1318 416 214 1.100 1.749 0.364
C 1329 -5349 1310 -0.207 1.665 0.803
C 148 3622 -1017 -0.766 0.505 1.362
C -540 1336 -1723 -2.218 0.538 1.781
C -1373 -1775 -1192 -3.001 -0.360 0.896
N 1496 1912 1569 -3.602 -1.122 0.217
C -748 312 -1217 1.105 -0.102 -1.795
C 1244 -121 155 -0.302 -0.323 -2.262
O -817 -160 253 0.832 -1.091 -2.766
H -118 -273 -487 1.461 -2.598 -0.821
H 248 -125 841 1.956 -2.087 0.833
H -77 177 -319 1.942 0.225 1.523
H -771 -355 227 2.931 0.975 0.216
H -879 1964 -355 -0.771 2.513 0.675
H 587 -651 26 -0.259 -0.415 1.464
H -102 -171 793 -2.370 0.226 2.788
H 674 -1419 351 -2.660 1.587 1.642
H -96 102 195 1.643 0.744 -2.215
H 163 -24 -330 -0.970 -0.839 -1.571
H 15 -13 153 -0.737 0.337 -3.003